# Bond dissociation enthalpies of COC1CCC(=O)C([N+](=O)[O-])C1, calculated (isolated molecules, 298.15 K, from a machine-learned potential, ±0.5 kcal/mol)

{"bond": "C-H", "radicals_formed": "COC1[CH]C([N+](=O)[O-])C(=O)CC1 + hydrogen atom, [H]", "bond_dissociation_enthalpy_kcal_per_mol": 100.1}
{"bond": "C-H", "radicals_formed": "COC1[CH]CC(=O)C([N+](=O)[O-])C1 + hydrogen atom, [H]", "bond_dissociation_enthalpy_kcal_per_mol": 99.6}
{"bond": "C-H", "radicals_formed": "CO[C]1CCC(=O)C([N+](=O)[O-])C1 + hydrogen atom, [H]", "bond_dissociation_enthalpy_kcal_per_mol": 96.7}
{"bond": "C-H", "radicals_formed": "[CH2]OC1CCC(=O)C([N+](=O)[O-])C1 + hydrogen atom, [H]", "bond_dissociation_enthalpy_kcal_per_mol": 96.0}
{"bond": "C-H", "radicals_formed": "COC1CCC(=O)[C]([N+](=O)[O-])C1 + hydrogen atom, [H]", "bond_dissociation_enthalpy_kcal_per_mol": 94.6}
{"bond": "C-H", "radicals_formed": "COC1C[CH]C(=O)C([N+](=O)[O-])C1 + hydrogen atom, [H]", "bond_dissociation_enthalpy_kcal_per_mol": 92.3}
{"bond": "C-O", "radicals_formed": "methoxy radical, C[O] + O=C1CC[CH]CC1[N+](=O)[O-]", "bond_dissociation_enthalpy_kcal_per_mol": 87.5}
{"bond": "C-O", "radicals_formed": "methyl radical, [CH3] + [O]C1CCC(=O)C([N+](=O)[O-])C1", "bond_dissociation_enthalpy_kcal_per_mol": 85.9}
{"bond": "C-N", "radicals_formed": "COC1C[CH]C(=O)CC1 + O=[N+][O-]", "bond_dissociation_enthalpy_kcal_per_mol": 50.9}